**Conformers, computed (gas phase, atoms numbered as in the SMILES, hydrogens last, from a machine-learned potential, ±0.1 kcal/mol)**

**C(=C/c1nnn[nH]1)/c1ccccc1**

{"conformer": "1", "shape": "C1-C2-C3-N4 -179°; C2-C1-C8-C9 65°", "energy_above_the_lowest_kcal_per_mol": 0.00}
{"conformer": "2", "shape": "C1-C2-C3-N4 6°; C2-C1-C8-C9 -4°", "energy_above_the_lowest_kcal_per_mol": 2.63}

**O=[N+]([O-])[C@@H]1CCCNC1**

{"conformer": "1", "shape": "O1-N2-C4-C5 121°; N2 on C4 axial", "energy_above_the_lowest_kcal_per_mol": 0.00}
{"conformer": "2", "shape": "O1-N2-C4-C5 65°; N2 on C4 equatorial", "energy_above_the_lowest_kcal_per_mol": 0.11}
{"conformer": "3", "shape": "O1-N2-C4-C5 -155°", "energy_above_the_lowest_kcal_per_mol": 5.44}
{"conformer": "4", "shape": "O1-N2-C4-C5 72°", "energy_above_the_lowest_kcal_per_mol": 6.91}

19
O=[N+]([O-])[C@@H]1CCCNC1 conformer 1, 0.00 kcal/mol
O 0.422 0.548 -2.431
N -0.590 0.074 -1.936
O -1.722 0.276 -2.345
C -0.461 -0.835 -0.732
C -1.251 -0.221 0.419
C -0.539 1.007 0.976
C 0.901 0.661 1.343
N 1.662 0.090 0.238
C 0.999 -1.055 -0.359
H -0.928 -1.761 -1.063
H -2.262 0.007 0.089
H -1.321 -0.986 1.196
H -0.542 1.808 0.232
H -1.076 1.380 1.849
H 0.900 -0.070 2.158
H 1.431 1.541 1.703
H 1.802 0.790 -0.479
H 1.008 -1.874 0.367
H 1.567 -1.381 -1.227

19
O=[N+]([O-])[C@@H]1CCCNC1 conformer 2, 0.11 kcal/mol
O -0.770 -1.308 2.483
N 0.071 -0.426 2.378
O 0.687 0.069 3.309
C 0.362 0.087 1.001
C -0.879 0.767 0.442
C -0.610 1.206 -0.995
C -0.110 0.036 -1.827
N 1.089 -0.511 -1.202
C 0.795 -1.068 0.110
H 1.179 0.792 1.128
H -1.153 1.618 1.066
H -1.702 0.050 0.468
H 0.146 1.993 -1.007
H -1.522 1.614 -1.431
H 0.144 0.367 -2.833
H -0.910 -0.715 -1.909
H 1.500 -1.223 -1.788
H 1.693 -1.534 0.513
H -0.010 -1.814 0.094

19
O=[N+]([O-])[C@@H]1CCCNC1 conformer 3, 5.44 kcal/mol
O 0.601 -0.560 -3.187
N 0.384 -0.950 -2.050
O -0.145 -2.014 -1.763
C 0.739 -0.004 -0.938
C 1.026 -0.734 0.372
C -0.224 -0.806 1.238
C -0.714 0.602 1.594
N -0.329 1.544 0.537
C -0.446 0.960 -0.785
H 1.610 0.529 -1.306
H 1.413 -1.728 0.161
H 1.804 -0.174 0.891
H -0.994 -1.352 0.693
H -0.026 -1.367 2.150
H -1.799 0.578 1.750
H -0.253 0.938 2.522
H -0.870 2.393 0.600
H -0.391 1.739 -1.541
H -1.384 0.406 -0.938

19
O=[N+]([O-])[C@@H]1CCCNC1 conformer 4, 6.91 kcal/mol
O -2.184 -0.236 2.007
N -2.197 -0.538 0.824
O -3.109 -1.123 0.259
C -0.980 -0.215 0.003
C 0.137 -1.167 0.398
C 1.340 -0.923 -0.520
C 1.500 0.576 -0.816
N 0.893 1.326 0.276
C -0.562 1.249 0.207
H -1.299 -0.408 -1.017
H 0.404 -0.969 1.434
H -0.207 -2.198 0.321
H 2.234 -1.308 -0.033
H 1.216 -1.472 -1.454
H 2.552 0.841 -0.887
H 1.036 0.820 -1.784
H 1.180 2.293 0.252
H -0.975 1.844 -0.617
H -0.978 1.609 1.145